Bond lengths and angles of C=C[C@H](OC/C=C\c1cccs1)[S@@](C)=O (computed, gas phase, atoms numbered as in the SMILES, hydrogens last):

bond: length (Å)
C1=C2: 1.332
C2-C3: 1.493
C3-O4: 1.390
O4-C5: 1.444
C5-C6: 1.491
C6=C7: 1.342
C7-C8: 1.458
C8:C9: 1.375
C9:C10: 1.419
C10:C11: 1.367
C11:S12: 1.708
C3-S13: 1.860
S13-C14: 1.791
S13=O15: 1.486
S12:C8: 1.726

angle: value (degrees)
C1-C2-C3: 123.8
C2-C3-O4: 111.7
C2-C3-S13: 108.7
O4-C3-S13: 112.4
C3-O4-C5: 113.6
O4-C5-C6: 108.5
C5-C6-C7: 124.9
C6-C7-C8: 126.3
C7-C8-C9: 130.2
C7-C8-S12: 119.4
C9-C8-S12: 110.4
C8-C9-C10: 113.0
C9-C10-C11: 112.6
C10-C11-S12: 111.6